One bond to hydrogen stretched or pressed, calculated positions (bohr) and forces (hartree/bohr, ±0.00018). Atoms in the order of the SMILES, hydrogens last

molecule         bond    relaxed length (bohr)  length (bohr)  force on H, away from its neighbour (hartree/bohr)  energy above the relaxed shape (hartree)
CC#C/C=C\C=C\SC  C7–H16  2.051                  1.803          0.1275                                              0.0138

CC#C/C=C\C=C\SC:

atom  x (bohr)  y (bohr)  z (bohr)  Fx (hartree/bohr)  Fy (hartree/bohr)  Fz (hartree/bohr)
C1    -1.738    1.599     -7.872    -0.0001            0.0004             -0.0004
C2    -0.189    2.128     -5.654    -0.0003            -0.0002            -0.0002
C3    1.086     2.551     -3.806    0.0006             0.0002             0.0008
C4    2.604     3.079     -1.649    -0.0005            -0.0002            -0.0007
C5    2.432     1.814     0.559     0.0002             -0.0001            0.0011
C6    0.686     -0.225    1.043     -0.0021            -0.0013            -0.0021
C7    0.597     -1.429    3.279     -0.0740            -0.0328            -0.0930
S8    -1.319    -4.040    3.860     -0.0013            -0.0009            -0.0013
C9    -1.605    -3.799    7.244     0.0008             0.0007             0.0003
H10   -2.270    3.345     -8.822    0.0002             -0.0002            0.0001
H11   -3.460    0.610     -7.337    0.0000             -0.0002            0.0000
H12   -0.712    0.425     -9.215    -0.0001            0.0001             0.0002
H13   3.966     4.592     -1.825    0.0003             0.0002             -0.0001
H14   3.679     2.364     2.088     0.0000             0.0001             -0.0003
H15   -0.570    -0.780    -0.475    0.0002             0.0003             -0.0003
H16   1.688     -0.936    4.627     0.0767             0.0344             0.0959
H17   -2.651    -2.114    7.776     0.0000             -0.0002            0.0000
H18   -2.629    -5.463    7.874     -0.0002            -0.0002            0.0000
H19   0.253     -3.789    8.123     -0.0003            -0.0001            0.0001